Geometry of O=C(O)N(Cc1ccccc1)c1ccc(F)cc1, C14H12FNO2 (calculated, gas phase, Å, at the energy minimum)

30
O=C(O)N(Cc1ccccc1)c1ccc(F)cc1
C -0.35 0.79 1.52
C -1.55 -0.98 2.65
C -0.37 -0.47 2.10
C -2.70 1.04 2.03
H 1.03 2.38 1.10
C 1.03 -0.13 -1.12
H -3.63 -0.61 3.04
F 1.46 -3.94 -2.54
C 0.46 2.24 -1.32
C -0.10 -0.89 -1.41
O 0.18 3.33 -0.88
C 0.04 -2.19 -1.90
H -1.55 -1.96 3.10
H 3.16 -0.05 -1.07
N 0.89 1.18 -0.57
H 3.43 -2.39 -1.93
C -1.53 1.55 1.48
H -0.81 -2.80 -2.14
H 1.77 0.78 1.26
H -1.08 -0.47 -1.25
H -3.61 1.63 2.00
H -1.51 2.53 1.03
C 0.90 1.32 0.88
C 2.30 -0.66 -1.30
O 0.42 1.94 -2.63
H 0.13 2.76 -3.06
C 1.32 -2.69 -2.07
C -2.71 -0.22 2.61
H 0.53 -1.06 2.13
C 2.45 -1.95 -1.78

Rotational constants (GHz): 0.564, 0.324, 0.237